Enthalpies of homolysis (calculated, gas phase, 298.15 K, ±0.5 kcal/mol):

C1CCSCSCC1

| bond | radicals formed | enthalpy of homolysis (kcal/mol) |
| --- | --- | --- |
| C-H | [CH]1SCCCCCS1 + hydrogen atom, [H] | 85.6 |
| C-H | [CH]1CCCCSCS1 + hydrogen atom, [H] | 91.3 |
| C-H | [CH]1CCCSCSC1 + hydrogen atom, [H] | 94.4 |
| C-H | [CH]1CCSCSCC1 + hydrogen atom, [H] | 95.9 |

C1CCSSCC1

| bond | radicals formed | enthalpy of homolysis (kcal/mol) |
| --- | --- | --- |
| C-H | [CH]1CCCCSS1 + hydrogen atom, [H] | 92.4 |
| C-H | [CH]1CCCSSC1 + hydrogen atom, [H] | 96.3 |
| C-H | [CH]1CCSSCC1 + hydrogen atom, [H] | 96.8 |

C1CCSc2nn[nH]c2CC1

| bond | radicals formed | enthalpy of homolysis (kcal/mol) |
| --- | --- | --- |
| C-H | [CH]1CCCCSc2nn[nH]c21 + hydrogen atom, [H] | 87.7 |
| C-H | [CH]1CCCCc2[nH]nnc2S1 + hydrogen atom, [H] | 92.7 |
| C-H | [CH]1CCCc2[nH]nnc2SC1 + hydrogen atom, [H] | 94.2 |
| C-H | [CH]1CCSc2nn[nH]c2CC1 + hydrogen atom, [H] | 96.0 |
| C-H | [CH]1CCCSc2nn[nH]c2C1 + hydrogen atom, [H] | 97.3 |
| N-H | C1CCSC2=C(CC1)[N]N=N2 + hydrogen atom, [H] | 97.5 |

C1CCc2nn[nH]c2CC1

| bond | radicals formed | enthalpy of homolysis (kcal/mol) |
| --- | --- | --- |
| C-H | [CH]1CCCCc2nn[nH]c21 + hydrogen atom, [H] | 87.9 |
| C-H | [CH]1CCCCc2[nH]nnc21 + hydrogen atom, [H] | 90.0 |
| C-H | [CH]1CCc2nn[nH]c2CC1 + hydrogen atom, [H] | 97.8 |
| C-H | [CH]1CCCc2[nH]nnc2C1 + hydrogen atom, [H] | 99.2 |
| C-H | [CH]1CCCc2nn[nH]c2C1 + hydrogen atom, [H] | 99.3 |
| N-H | C1CCC2=C(CC1)N=N[N]2 + hydrogen atom, [H] | 100.6 |

C1CCc2nnc(CNC3CC4SCCC4CN3)nc2CC1

| bond | radicals formed | enthalpy of homolysis (kcal/mol) |
| --- | --- | --- |
| C-N | [CH2]c1nnc2c(n1)CCCCC2 + [NH]C1CC2SCCC2CN1 | 74.3 |
| C-H | [CH](NC1CC2SCCC2CN1)c1nnc2c(n1)CCCCC2 + hydrogen atom, [H] | 78.0 |
| C-N | [NH]Cc1nnc2c(n1)CCCCC2 + [CH]1CC2SCCC2CN1 | 79.8 |
| C-H | C1CCc2nnc(CNC3C[C]4SCCC4CN3)nc2CC1 + hydrogen atom, [H] | 89.4 |
| C-H | C1CCc2nnc(CN[C]3CC4SCCC4CN3)nc2CC1 + hydrogen atom, [H] | 90.9 |
| C-H | [CH]1CC2CNC(NCc3nnc4c(n3)CCCCC4)CC2S1 + hydrogen atom, [H] | 90.9 |
| C-H | [CH]1NC(NCc2nnc3c(n2)CCCCC3)CC2SCCC12 + hydrogen atom, [H] | 91.2 |
| C-H | [CH]1CCCCc2nnc(CNC3CC4SCCC4CN3)nc21 + hydrogen atom, [H] | 92.5 |
| C-H | [CH]1CCCCc2nc(CNC3CC4SCCC4CN3)nnc21 + hydrogen atom, [H] | 92.9 |
| N-H | C1CCc2nnc(CNC3CC4SCCC4C[N]3)nc2CC1 + hydrogen atom, [H] | 95.2 |
| C-C | [c]1nnc2c(n1)CCCCC2 + [CH2]NC1CC2SCCC2CN1 | 95.8 |
| C-H | [CH]1C(NCc2nnc3c(n2)CCCCC3)NCC2CCSC12 + hydrogen atom, [H] | 97.4 |
| C-H | C1CCc2nnc(CNC3CC4SCC[C]4CN3)nc2CC1 + hydrogen atom, [H] | 97.5 |
| C-H | [CH]1CSC2CC(NCc3nnc4c(n3)CCCCC4)NCC12 + hydrogen atom, [H] | 98.3 |
| C-H | [CH]1CCCc2nnc(CNC3CC4SCCC4CN3)nc2C1 + hydrogen atom, [H] | 98.4 |
| C-H | [CH]1CCCc2nc(CNC3CC4SCCC4CN3)nnc2C1 + hydrogen atom, [H] | 98.6 |
| C-H | [CH]1CCc2nnc(CNC3CC4SCCC4CN3)nc2CC1 + hydrogen atom, [H] | 99.1 |
| N-H | C1CCc2nnc(C[N]C3CC4SCCC4CN3)nc2CC1 + hydrogen atom, [H] | 99.5 |

C1CCc2nonc2C1

| bond | radicals formed | enthalpy of homolysis (kcal/mol) |
| --- | --- | --- |
| C-H | [CH]1CCCc2nonc21 + hydrogen atom, [H] | 89.4 |
| C-H | [CH]1CCc2nonc2C1 + hydrogen atom, [H] | 99.4 |

C1CCc2snnc2C1

| bond | radicals formed | enthalpy of homolysis (kcal/mol) |
| --- | --- | --- |
| C-H | [CH]1CCCc2nnsc21 + hydrogen atom, [H] | 85.7 |
| C-H | [CH]1CCCc2snnc21 + hydrogen atom, [H] | 89.1 |
| C-H | [CH]1CCc2snnc2C1 + hydrogen atom, [H] | 99.1 |
| C-H | [CH]1CCc2nnsc2C1 + hydrogen atom, [H] | 99.4 |